## Calculated bonds broken and formed (gas phase, 298.15 K, bond dissociation enthalpies in kJ/mol, machine-learned potential, ±3 kJ/mol)

COC1(S(C)(=O)=O)SCNC2CCCC21 + Cl → COC1(S(C)(=O)=O)SCNC2C(Cl)CCC21 + [H][H]: ΔH 64.1 kJ/mol
  broken: C-H in COC1(S(C)(=O)=O)SCNC2CCCC21 409.0, Cl-H in Cl 431.1
  formed: C-Cl in COC1(S(C)(=O)=O)SCNC2C(Cl)CCC21 340.6, H-H in [H][H] 435.4